# Conformers (calculated, isolated molecules, atoms numbered as in the SMILES, hydrogens last, ±0.1 kcal/mol)

## CC(=O)Cc1cccc(O)c1

conformer: shape | relative energy (kcal/mol)
1: C1-C2-C4-C5 -77°; C2-C4-C5-C6 116°; C8-C9-O10-H20 -179° | 0.00
2: C1-C2-C4-C5 63°; C2-C4-C5-C6 69°; C8-C9-O10-H20 1° | 0.46

## C(=N/c1cn[nH]c1)/C1CCNCC1

1: C1-N2-C3-C4 -16°; N2-C1-C8-C9 86°; C1 on C8 axial | 0.00
2: C1-N2-C3-C4 111°; N2-C1-C8-C9 91°; C1 on C8 equatorial | 2.56
3: C1-N2-C3-C4 -72°; N2-C1-C8-C9 93°; C1 on C8 equatorial | 2.94
4: C1-N2-C3-C4 39°; N2-C1-C8-C9 -104° | 5.10

## CN(/C=C/CN)CC(F)(F)F

1: C1-N2-C3-C4 6°; C3-C4-C5-N6 122°; C4-C5-N6-H19 179°; C1-N2-C7-C8 74°; N2-C7-C8-F9 180° | 0.00
2: C1-N2-C3-C4 -6°; C3-C4-C5-N6 -117°; C4-C5-N6-H19 -66°; C1-N2-C7-C8 -73°; N2-C7-C8-F9 -180° | 0.15
3: C1-N2-C3-C4 5°; C3-C4-C5-N6 -117°; C4-C5-N6-H19 64°; C1-N2-C7-C8 73°; N2-C7-C8-F9 180° | 0.17
4: C1-N2-C3-C4 -6°; C3-C4-C5-N6 10°; C4-C5-N6-H19 -173°; C1-N2-C7-C8 -72°; N2-C7-C8-F9 -179° | 0.97
5: C1-N2-C3-C4 -4°; C3-C4-C5-N6 109°; C4-C5-N6-H19 53°; C1-N2-C7-C8 -73°; N2-C7-C8-F9 61° | 1.60

## CN(/C=C\CN)CC(F)(F)F

1: C1-N2-C3-C4 161°; C3-C4-C5-N6 92°; C4-C5-N6-H19 51°; C1-N2-C7-C8 63°; N2-C7-C8-F9 53° | 0.00
2: C1-N2-C3-C4 8°; C3-C4-C5-N6 63°; C4-C5-N6-H19 47°; C1-N2-C7-C8 -78°; N2-C7-C8-F9 60° | 0.17
3: C1-N2-C3-C4 0°; C3-C4-C5-N6 100°; C4-C5-N6-H19 -51°; C1-N2-C7-C8 78°; N2-C7-C8-F9 -179° | 0.30
4: C1-N2-C3-C4 -3°; C3-C4-C5-N6 -104°; C4-C5-N6-H19 54°; C1-N2-C7-C8 78°; N2-C7-C8-F9 61° | 0.49
5: C1-N2-C3-C4 -8°; C3-C4-C5-N6 115°; C4-C5-N6-H19 179°; C1-N2-C7-C8 80°; N2-C7-C8-F9 60° | 0.50

## C=C(C)[C@@H]1C[C@H]1c1ccc(C)cc1

1: C1-C2-C4-C5 97°; C5-C6-C7-C8 -144° | 0.00
2: C1-C2-C4-C5 -22°; C5-C6-C7-C8 -49° | 0.39
3: C1-C2-C4-C5 95°; C5-C6-C7-C8 -52° | 0.63

## COc1coc(CN[C@@H]2CC[C@@H](S(N)(=O)=O)C[C@H]2S(C)(=O)=O)c1

1: C1-O2-C3-C4 1°; O5-C6-C7-N8 95°; C6-C7-N8-C9 -56°; C7-N8-C9-C10 -79°; C11-C12-S13-N14 -175°; N8 on C9 equatorial; S13 on C12 equatorial; S19 on C18 equatorial; hydrogen bond N8-H···O22 2.02 Å | 0.00
2: C1-O2-C3-C4 0°; O5-C6-C7-N8 -90°; C6-C7-N8-C9 73°; C7-N8-C9-C10 36°; C11-C12-S13-N14 -178°; N8 on C9 equatorial; S13 on C12 equatorial; S19 on C18 equatorial | 2.94
3: C1-O2-C3-C4 0°; O5-C6-C7-N8 -80°; C6-C7-N8-C9 -169°; C7-N8-C9-C10 -54°; C11-C12-S13-N14 -177°; N8 on C9 equatorial; S13 on C12 equatorial; S19 on C18 equatorial; hydrogen bond N8-H···O22 2.27 Å | 3.39
4: C1-O2-C3-C4 1°; O5-C6-C7-N8 64°; C6-C7-N8-C9 -165°; C7-N8-C9-C10 -70°; C11-C12-S13-N14 -63°; N8 on C9 equatorial; S13 on C12 equatorial; S19 on C18 equatorial; hydrogen bond N8-H···O22 2.07 Å | 3.41
5: C1-O2-C3-C4 -1°; O5-C6-C7-N8 170°; C6-C7-N8-C9 -176°; C7-N8-C9-C10 -76°; C11-C12-S13-N14 64°; N8 on C9 equatorial; S13 on C12 equatorial; S19 on C18 equatorial; hydrogen bond N8-H···O21 2.03 Å | 3.92